A relaxed molecule: calculated positions (Å); atoms in the order of the SMILES, hydrogens last

{"atoms": ["C", "C", "C", "C", "B", "C", "C", "C", "C", "O", "H", "H", "H", "H", "H", "H", "H", "H", "H"],
 "positions": [[-2.347, -2.053, -1.836], [-2.135, -2.006, -0.65], [-1.826, -1.91, 0.776], [-0.511, -1.156, 1.015], [-0.52, 0.325, 0.508], [0.743, 1.067, 0.107], [0.953, 2.357, -0.32], [2.342, 2.512, -0.564], [2.896, 1.304, -0.268], [1.968, 0.422, 0.135], [-2.547, -2.099, -2.877], [-1.782, -2.915, 1.198], [-2.644, -1.39, 1.275], [-0.329, -1.106, 2.097], [0.329, -1.719, 0.602], [-1.54, 0.944, 0.46], [0.178, 3.094, -0.442], [2.863, 3.386, -0.91], [3.909, 0.943, -0.3]]}

Bonds of each atom but hydrogen, with their lengths:
C1: C2 1.206, H11 1.061
C2: C1 1.206, C3 1.462
C3: C2 1.462, C4 1.535, H12 1.091, H13 1.090
C4: C3 1.535, B5 1.565, H14 1.098, H15 1.092
B5: C4 1.565, C6 1.519, H16 1.194
C6: B5 1.519, C7 1.375, O10 1.385
C7: C6 1.375, C8 1.419, H17 1.076
C8: C7 1.419, C9 1.362, H18 1.075
C9: C8 1.362, O10 1.342, H19 1.076
O10: C6 1.385, C9 1.342

Triple bond: C1#C2
Aromatic bonds: C6:C7, C6:O10, C7:C8, C8:C9, C9:O10

SMILES: C#CCCBc1ccco1